# Calculated reaction thermochemistry (isolated molecules, 298.15 K, ±0.02 eV)

| reaction | type | heat of reaction (eV) | ΔG (eV) |
| --- | --- | --- | --- |
| CC(=O)OCNCF + methane, C → ethane, CC + O=COCNCF | exchange of groups with methane | 0.522 | 0.492 |
| CC(=O)OCNCF + water, O → acetic acid, CC(=O)O + OCNCF | hydrolysis of the C(=O)-O bond | 0.129 | 0.066 |
| CC(=O)OCNCF + chlorine, ClCl → O=C(CCl)OCNCF + hydrogen chloride, Cl | chlorination of a saturated carbon | -0.981 | -0.946 |
| CC(=O)OCNCF + chlorine, ClCl → CC(=O)OCNC(F)Cl + hydrogen chloride, Cl | chlorination of a saturated carbon | -1.277 | -1.250 |
| C=CCOC(=O)CC + hydrogen chloride, Cl → CCC(=O)OCCCCl | addition of hydrogen chloride to the C=C bond | -0.710 | -0.234 |
| C=CCOC(=O)CC + hydrogen bromide, Br → CCC(=O)OCC(C)Br | addition of hydrogen bromide to the C=C bond | -0.874 | -0.400 |
| C=CCOC(=O)CC + chlorine, ClCl → C=CCOC(=O)CCCl + hydrogen chloride, Cl | chlorination of a saturated carbon | -1.199 | -1.178 |
| C=CCOC(=O)CC + hydrogen, [H][H] → CCCOC(=O)CC | hydrogenation of the C=C bond | -1.376 | -1.005 |
| NCC1CCCC(C(N)=O)N1 + chlorine, ClCl → NCC1CCCC(Cl)(C(N)=O)N1 + hydrogen chloride, Cl | chlorination of a saturated carbon | -1.464 | -1.450 |
| NCC1CCCC(C(N)=O)N1 + chlorine, ClCl → NCC1CCC(Cl)C(C(N)=O)N1 + hydrogen chloride, Cl | chlorination of a saturated carbon | -1.321 | -1.306 |
| NCC1CCCC(C(N)=O)N1 + methane, C → CC1CCCC(CN)N1 + formamide, NC=O | exchange of groups with methane | 0.342 | 0.226 |
| NCC1CCCC(C(N)=O)N1 + methane, C → CC1CCCC(C(N)=O)N1 + methylamine, CN | exchange of groups with methane | 0.199 | 0.098 |
| C#CC1CC(=O)N1 + chlorine, ClCl → C#CC1(Cl)CC(=O)N1 + hydrogen chloride, Cl | chlorination of a saturated carbon | -1.236 | -1.207 |
| C#CC1CC(=O)N1 + chlorine, ClCl → C#CC1NC(=O)C1Cl + hydrogen chloride, Cl | chlorination of a saturated carbon | -1.120 | -1.103 |
| C#CC1CC(=O)N1 + methane, C → acetylene, C#C + CC1CC(=O)N1 | exchange of groups with methane | 0.153 | 0.155 |
| C#CC1CC(=O)N1 + hydrogen, [H][H] → C=CC1CC(=O)N1 | hydrogenation of the C#C bond to C=C | -1.868 | -1.484 |
| NCC(S)C(=O)O → NCCS + carbon dioxide, O=C=O | loss of carbon dioxide | -0.274 | -0.758 |
| NCC(S)C(=O)O + methane, C → ethylamine, CCN + O=C(O)CS | exchange of groups with methane | 0.297 | 0.159 |
| NCC(S)C(=O)O + methanol, CO → COC(=O)C(S)CN + water, O | esterification with methanol | -0.228 | -0.177 |
| NCC(S)C(=O)O + methane, C → acetic acid, CC(=O)O + NCCS | exchange of groups with methane | 0.120 | -0.017 |
| COCC(O)(C#N)S(C)(=O)=O + methane, C → acetonitrile, CC#N + COCC(O)S(C)(=O)=O | exchange of groups with methane | -0.145 | -0.215 |
| COCC(O)(C#N)S(C)(=O)=O + chlorine, ClCl → COCC(O)(C#N)S(=O)(=O)CCl + hydrogen chloride, Cl | chlorination of a saturated carbon | -0.856 | -0.839 |
| COCC(O)(C#N)S(C)(=O)=O + chlorine, ClCl → COC(Cl)C(O)(C#N)S(C)(=O)=O + hydrogen chloride, Cl | chlorination of a saturated carbon | -1.306 | -1.273 |
| COCC(O)(C#N)S(C)(=O)=O → COC=C(C#N)S(C)(=O)=O + water, O | loss of water | 0.133 | -0.354 |